Calculated bond dissociation enthalpies (gas phase, 298.15 K, some bonds left out, from a machine-learned potential, ±0.02 eV)

C=CCSCC(F)(F)F:

bond: radicals formed | bond dissociation enthalpy (eV)
- C-S: [CH2]C=C + FC(F)(F)C[S] | 2.680
- C-S: C=CC[S] + [CH2]C(F)(F)F | 3.323
- C-H: C=C[CH]SCC(F)(F)F + [H] | 3.648
- C-C: [CH2]SCC=C + F[C](F)F | 4.015
- C-H: C=CCS[CH]C(F)(F)F + [H] | 4.138
- C-C: [CH]=C + [CH2]SCC(F)(F)F | 4.164
- C-H: C=[C]CSCC(F)(F)F + [H] | 4.749
- C-H: [CH]=CCSCC(F)(F)F + [H] | 4.846
- C-F: C=CCSC[C](F)F + [F] | 5.468

FCCN=CCCl:

- C-Cl: [CH2]C=NCCF + [Cl] | 3.135
- C-N: [CH2]CF + [N]=CCCl | 3.373
- C-C: [CH2]F + [CH2]N=CCCl | 3.482
- C-H: FCCN=C[CH]Cl + [H] | 3.784
- C-H: FC[CH]N=CCCl + [H] | 3.816
- C-C: [CH]=NCCF + [CH2]Cl | 3.833
- C-H: FCCN=[C]CCl + [H] | 4.329
- C-H: F[CH]CN=CCCl + [H] | 4.364
- C-F: [F] + [CH2]CN=CCCl | 4.924

O=C(O)CC(O)CCl:

- C-C: [CH2]C(=O)O + O[CH]CCl | 3.569
- C-Cl: [CH2]C(O)CC(=O)O + [Cl] | 3.665
- C-C: O=C(O)C[CH]O + [CH2]Cl | 3.666
- C-H: O=C(O)C[C](O)CCl + [H] | 3.930
- C-C: O=[C]O + [CH2]C(O)CCl | 4.054
- C-O: O=C(O)C[CH]CCl + [OH] | 4.148
- C-H: O=C(O)[CH]C(O)CCl + [H] | 4.149
- C-H: O=C(O)CC(O)[CH]Cl + [H] | 4.253
- O-H: [O]C(CCl)CC(=O)O + [H] | 4.750
- C-O: O=[C]CC(O)CCl + [OH] | 4.763
- O-H: [O]C(=O)CC(O)CCl + [H] | 4.802

CCC(C)CCl:

- C-Cl: [CH2]C(C)CC + [Cl] | 3.714
- C-C: [CH2]C + C[CH]CCl | 3.738
- C-C: C[CH]CC + [CH2]Cl | 3.791
- C-C: CC[CH]CCl + [CH3] | 3.792
- C-C: [CH3] + [CH2]C(C)CCl | 3.886
- C-H: CC[C](C)CCl + [H] | 4.123
- C-H: CCC(C)[CH]Cl + [H] | 4.236
- C-H: C[CH]C(C)CCl + [H] | 4.292
- C-H: [CH2]CC(C)CCl + [H] | 4.384
- C-H: [CH2]C(CC)CCl + [H] | 4.434

OB(O)COB(O)O:

- C-H: OB(O)[CH]OB(O)O + [H] | 3.897
- C-O: [CH2]B(O)O + [O]B(O)O | 3.964
- C-B: O[B]O + [CH2]OB(O)O | 4.376
- O-H: [O]B(O)COB(O)O + [H] | 5.074
- O-H: [O]B(O)OCB(O)O + [H] | 5.179
- B-O: [O]CB(O)O + O[B]O | 5.769
- B-O: O[B]OCB(O)O + [OH] | 6.410
- B-O: [OH] + O[B]COB(O)O | 6.537

O=C(O)C1CNCSC1:

- C-C: O=[C]O + [CH]1CNCSC1 | 3.983
- C-H: O=C(O)[C]1CNCSC1 + [H] | 3.988
- C-H: O=C(O)C1CN[CH]SC1 + [H] | 3.989
- C-H: O=C(O)C1[CH]SCNC1 + [H] | 4.125
- N-H: O=C(O)C1C[N]CSC1 + [H] | 4.224
- C-O: O=[C]C1CNCSC1 + [OH] | 4.767
- O-H: [O]C(=O)C1CNCSC1 + [H] | 4.791